**Calculated conformers (gas phase, atoms numbered as in the SMILES, hydrogens last, ±0.004 eV)**

Oc1nc([C@@H](O)[C@@H]2C[C@H]3OCN[C@@H]23)cs1

{"conformer": "1", "shape": "H16-O1-C2-N3 0°; N3-C4-C5-O6 168°; C4-C5-O6-H18 -64°; C4-C5-C7-C8 -70°", "relative_energy_ev": 0.000}
{"conformer": "2", "shape": "H16-O1-C2-N3 -1°; N3-C4-C5-O6 -51°; C4-C5-O6-H18 46°; C4-C5-C7-C8 173°", "relative_energy_ev": 0.022}
{"conformer": "3", "shape": "H16-O1-C2-N3 0°; N3-C4-C5-O6 46°; C4-C5-O6-H18 -41°; C4-C5-C7-C8 173°; hydrogen bond O6-H···N3 2.28 Å", "relative_energy_ev": 0.116}
{"conformer": "4", "shape": "H16-O1-C2-N3 0°; N3-C4-C5-O6 -29°; C4-C5-O6-H18 24°; C4-C5-C7-C8 -71°; hydrogen bond O6-H···N3 2.12 Å", "relative_energy_ev": 0.137}

Oc1nc([C@@H](O)[C@@H]2C[C@H]3OCN[C@H]23)cs1

{"conformer": "1", "shape": "H16-O1-C2-N3 0°; N3-C4-C5-O6 41°; C4-C5-O6-H18 -38°; C4-C5-C7-C8 168°; hydrogen bond O6-H···N3 2.23 Å", "relative_energy_ev": 0.000}
{"conformer": "2", "shape": "H16-O1-C2-N3 0°; N3-C4-C5-O6 178°; C4-C5-O6-H18 173°; C4-C5-C7-C8 -51°; hydrogen bond O6-H···N12 2.18 Å", "relative_energy_ev": 0.010}
{"conformer": "3", "shape": "H16-O1-C2-N3 3°; N3-C4-C5-O6 161°; C4-C5-O6-H18 -63°; C4-C5-C7-C8 162°", "relative_energy_ev": 0.015}
{"conformer": "4", "shape": "H16-O1-C2-N3 0°; N3-C4-C5-O6 -33°; C4-C5-O6-H18 31°; C4-C5-C7-C8 176°; hydrogen bond O6-H···N3 2.17 Å", "relative_energy_ev": 0.019}
{"conformer": "5", "shape": "H16-O1-C2-N3 3°; N3-C4-C5-O6 -48°; C4-C5-O6-H18 52°; C4-C5-C7-C8 55°", "relative_energy_ev": 0.058}

Oc1nc(CN[C@@H]2CN[C@@H]3NCCC[C@@H]3C2)ns1

{"conformer": "1", "shape": "H19-O1-C2-N3 0°; N3-C4-C5-N6 58°; C4-C5-N6-C7 55°; C5-N6-C7-C8 -178°", "relative_energy_ev": 0.000}
{"conformer": "2", "shape": "H19-O1-C2-N3 0°; N3-C4-C5-N6 -51°; C4-C5-N6-C7 174°; C5-N6-C7-C8 -71°", "relative_energy_ev": 0.010}
{"conformer": "3", "shape": "H19-O1-C2-N3 0°; N3-C4-C5-N6 50°; C4-C5-N6-C7 78°; C5-N6-C7-C8 63°", "relative_energy_ev": 0.013}
{"conformer": "4", "shape": "H19-O1-C2-N3 0°; N3-C4-C5-N6 58°; C4-C5-N6-C7 56°; C5-N6-C7-C8 -178°", "relative_energy_ev": 0.017}
{"conformer": "5", "shape": "H19-O1-C2-N3 0°; N3-C4-C5-N6 -177°; C4-C5-N6-C7 -78°; C5-N6-C7-C8 -71°", "relative_energy_ev": 0.056}